Molecules relaxed and distorted, calculated positions (Å). Atoms in the order of the SMILES, hydrogens last

## CC(=O)N[C@H]1CC[C@@H]1C(C)(C)C

Relaxed:
{"atoms": ["C", "C", "O", "N", "C", "C", "C", "C", "C", "C", "C", "C", "H", "H", "H", "H", "H", "H", "H", "H", "H", "H", "H", "H", "H", "H", "H", "H", "H", "H", "H"],
 "positions": [[1.218, 3.259, -1.96], [0.392, 2.013, -1.761], [-0.821, 2.02, -1.886], [1.087, 0.898, -1.414], [0.449, -0.354, -1.106], [1.185, -1.653, -1.47], [0.58, -2.283, -0.197], [0.387, -0.851, 0.358], [-0.777, -0.491, 1.277], [-2.129, -0.83, 0.652], [-0.613, -1.269, 2.581], [-0.733, 1.01, 1.566], [1.015, 3.939, -1.135], [2.288, 3.064, -2.004], [0.898, 3.746, -2.877], [2.078, 0.977, -1.27], [-0.543, -0.324, -1.55], [0.969, -2.105, -2.435], [2.264, -1.528, -1.364], [1.202, -2.966, 0.375], [-0.374, -2.762, -0.413], [1.321, -0.55, 0.849], [-2.296, -0.268, -0.267], [-2.928, -0.566, 1.347], [-2.22, -1.894, 0.434], [-1.417, -1.025, 3.278], [0.336, -1.027, 3.062], [-0.637, -2.345, 2.402], [0.225, 1.293, 2.007], [-0.882, 1.587, 0.653], [-1.521, 1.284, 2.269]]}

1602 meV higher:
{"atoms": ["C", "C", "O", "N", "C", "C", "C", "C", "C", "C", "C", "C", "H", "H", "H", "H", "H", "H", "H", "H", "H", "H", "H", "H", "H", "H", "H", "H", "H", "H", "H"],
 "positions": [[1.216, 3.211, -1.943], [0.426, 2.068, -1.783], [-0.793, 1.961, -1.842], [1.073, 0.953, -1.405], [0.511, -0.378, -1.102], [1.168, -1.645, -1.488], [0.594, -2.274, -0.274], [0.387, -0.916, 0.377], [-0.771, -0.496, 1.297], [-2.132, -0.839, 0.624], [-0.59, -1.254, 2.649], [-0.758, 1.023, 1.663], [1.011, 3.946, -1.119], [2.267, 3.044, -2.048], [0.951, 3.759, -2.816], [2.045, 1.053, -1.265], [-0.571, -0.313, -1.511], [0.955, -2.095, -2.458], [2.244, -1.56, -1.396], [1.199, -2.91, 0.324], [-0.368, -2.801, -0.373], [1.278, -0.546, 0.785], [-2.296, -0.278, -0.259], [-2.89, -0.563, 1.363], [-2.287, -1.851, 0.456], [-1.412, -1.095, 3.222], [0.326, -0.975, 3.131], [-0.64, -2.358, 2.402], [0.247, 1.325, 1.956], [-0.89, 1.559, 0.64], [-1.521, 1.342, 2.234]]}

## C[S@](=O)N[C@@H](CC#N)C(=O)O

5336 meV higher:
{"atoms": ["C", "S", "O", "N", "C", "C", "C", "N", "C", "O", "O", "H", "H", "H", "H", "H", "H", "H", "H"],
 "positions": [[-0.646, 2.462, 1.213], [-1.051, 1.42, -0.033], [-2.504, 0.998, 0.398], [0.092, 0.452, 0.287], [0.118, -0.824, -0.575], [1.476, -1.163, -0.963], [2.287, -0.21, -1.625], [2.677, 0.811, -2.124], [-0.853, -2.108, -0.067], [-0.252, -3.135, -0.05], [-1.808, -1.914, 0.494], [0.493, 3.051, 1.169], [-0.768, 1.879, 2.241], [-1.399, 3.322, 1.506], [0.08, 0.125, 1.228], [-0.373, -0.724, -1.588], [2.248, -1.47, -0.393], [1.464, -2.015, -1.78], [-2.075, -0.781, 0.449]]}

Relaxed:
{"atoms": ["C", "S", "O", "N", "C", "C", "C", "N", "C", "O", "O", "H", "H", "H", "H", "H", "H", "H", "H"],
 "positions": [[-0.615, 2.528, 1.319], [-1.075, 1.432, -0.012], [-2.382, 0.846, 0.381], [0.142, 0.324, 0.273], [0.133, -0.829, -0.627], [1.56, -1.231, -0.996], [2.252, -0.121, -1.648], [2.774, 0.773, -2.163], [-0.612, -2.043, -0.048], [-0.132, -3.144, -0.089], [-1.801, -1.812, 0.494], [0.38, 2.922, 1.129], [-0.662, 1.975, 2.256], [-1.353, 3.326, 1.328], [0.218, 0.067, 1.252], [-0.395, -0.525, -1.537], [2.107, -1.522, -0.1], [1.542, -2.096, -1.654], [-2.079, -0.87, 0.442]]}